## Tautomeric equilibria, calculated (isolated molecules, 298.15 K, ±2 kJ/mol)

tautomer A	tautomer B	ΔH (A to B) (kJ/mol)	ΔG (A to B) (kJ/mol)	B at equilibrium (%)
CC(=O)Nc1nccc(C(C)C)n1	CC(O)=NC1=NC(=C(C)C)C=CN1	80.3	75.9	<1
CC(=O)Nc1nccc(C(C)C)n1	C=C(O)N=C1NC=CC(=C(C)C)N1	165.6	161.1	<1
CC(=O)Nc1nccc(C(C)C)n1	CC(O)=Nc1nccc(C(C)C)n1	33.1	34.2	<1
CC(=O)Nc1nccc(C(C)C)n1	CC(O)=NC1=NC=CC(=C(C)C)N1	77.2	74.9	<1
CC(=O)Nc1nccc(CN)n1	C=C(O)N=c1nc(CN)cc[nH]1	138.6	140.4	<1
CC(=O)Nc1nccc(CN)n1	CC(O)=Nc1nccc(CN)n1	32.4	33.5	<1
CC(=O)Nc1nccc(CN)n1	CC(=O)N=c1nc(CN)cc[nH]1	42.7	41.1	<1
CC(=O)Nc1nccc(CN)n1	CC(=O)N=c1nccc(CN)[nH]1	47.8	47.6	<1
CC(=O)Nc1nccc(F)n1	CC(=O)N=c1nccc(F)[nH]1	69.5	69.2	<1
CC(=O)Nc1nccc(F)n1	C=C(O)N=c1nccc(F)[nH]1	163.0	164.2	<1
CC(=O)Nc1nccc(F)n1	C=C(O)Nc1nccc(F)n1	72.4	74.2	<1
CC(=O)Nc1nccc(F)n1	C=C(O)N=c1nc(F)cc[nH]1	137.3	138.8	<1
CC(=O)Nc1nccc(S)n1	CC(O)=Nc1nccc(S)n1	30.9	32.1	<1
CC(=O)Nc1nccc(S)n1	C=C(O)Nc1nccc(=S)[nH]1	90.3	92.5	<1
CC(=O)Nc1nccc(S)n1	CC(O)=Nc1nccc(=S)[nH]1	9.8	12.4	<1
CC(=O)Oc1ccnc(C(F)(F)F)n1	C=C(O)Oc1ccnc(C(F)(F)F)n1	85.4	89.3	<1
CC(=O)Oc1ccnc(CN)n1	C=C(O)Oc1ccnc(CN)n1	82.7	86.7	<1
CC(=O)Oc1ccnc(Cl)n1	C=C(O)Oc1ccnc(Cl)n1	83.7	87.7	<1